Reaction thermochemistry (calculated, gas phase, 298.15 K, ±3 kJ/mol)

reaction: ΔH (kJ/mol)
- CSCc1ccc(C(F)(F)F)cc1 + chlorine, ClCl → FC(F)(F)c1ccc(CSCCl)cc1 + hydrogen chloride, Cl: -118
- CSCc1ccc(C(F)(F)F)cc1 + hydrogen peroxide, OO → CS(=O)Cc1ccc(C(F)(F)F)cc1 + water, O: -220
- CSCc1ccc(C(F)(F)F)cc1 + methane, C → CSCc1ccc(C)cc1 + fluoroform, FC(F)F: 23
- CSCc1ccc(C(F)(F)F)cc1 + chlorine, ClCl → CSCc1ccc(C(F)(F)F)c(Cl)c1 + hydrogen chloride, Cl: -109
- CSCc1ccc(C(F)(F)F)cc1 + methane, C → dimethyl sulfide, CSC + Cc1ccc(C(F)(F)F)cc1: 15
- CSCc1ccc(C(F)(F)F)cc1 + nitric acid, O[N+](=O)[O-] → CSCc1ccc(C(F)(F)F)c([N+](=O)[O-])c1 + water, O: -93
- CSCc1ccc(C(F)(F)F)cc1 + chlorine, ClCl → CSCc1ccc(C(F)(F)F)cc1Cl + hydrogen chloride, Cl: -119
- CSCc1ccc(C(F)(F)F)cc1 + nitric acid, O[N+](=O)[O-] → CSCc1ccc(C(F)(F)F)cc1[N+](=O)[O-] + water, O: -108